# Calculated proton affinities of FC(F)(F)OC=CC=CCCl (isolated molecules, 298.15 K, from a machine-learned potential, ±0.5 kcal/mol)

| ion formed | atom | proton affinity (kcal/mol) |
| --- | --- | --- |
| FC(F)(F)[OH+]C=CC=CCCl | O | 171.8 |